Computed reaction thermochemistry (gas phase, 298.15 K, from a machine-learned potential, ±3 kJ/mol):

reaction	type	reaction enthalpy (kJ/mol)
O=[N+]([O-])c1cc(F)c(C(F)(F)F)cn1 + O -> Fc1ccncc1C(F)(F)F + O[N+](=O)[O-]	reverse of the nitration of the aromatic ring with nitric acid	107
Cc1cnccc1F + FC(F)F -> Fc1ccncc1C(F)(F)F + C	reverse of the exchange of groups with methane	-3
O=[N+]([O-])c1cncc(C(F)(F)F)c1F + O -> Fc1ccncc1C(F)(F)F + O[N+](=O)[O-]	reverse of the nitration of the aromatic ring with nitric acid	81
Fc1c(Cl)cncc1C(F)(F)F + Cl -> Fc1ccncc1C(F)(F)F + ClCl	reverse of the chlorination of the aromatic ring	105
O=[N+]([O-])c1cncc(C2CC2)c1F + O -> Fc1ccncc1C1CC1 + O[N+](=O)[O-]	reverse of the nitration of the aromatic ring with nitric acid	90
O=[N+]([O-])c1cc(F)c(C2CC2)cn1 + O -> Fc1ccncc1C1CC1 + O[N+](=O)[O-]	reverse of the nitration of the aromatic ring with nitric acid	116
Fc1ccncc1C1CC1Cl + Cl -> Fc1ccncc1C1CC1 + ClCl	reverse of the chlorination of a saturated carbon	115
Fc1cc(Cl)ncc1C1CC1 + Cl -> Fc1ccncc1C1CC1 + ClCl	reverse of the chlorination of the aromatic ring	125
Cc1ccccc1 + Cc1cnccc1F -> Fc1ccncc1Cc1ccccc1 + C	reverse of the exchange of groups with methane	-8
Fc1ccncc1Cc1cccc(Cl)c1 + Cl -> Fc1ccncc1Cc1ccccc1 + ClCl	reverse of the chlorination of the aromatic ring	122
Fc1ccncc1C(Cl)c1ccccc1 + Cl -> Fc1ccncc1Cc1ccccc1 + ClCl	reverse of the chlorination of a saturated carbon	112
O=[N+]([O-])c1cncc(Cc2ccccc2)c1F + O -> Fc1ccncc1Cc1ccccc1 + O[N+](=O)[O-]	reverse of the nitration of the aromatic ring with nitric acid	90
Fc1cnc(Cl)cc1Br + Cl -> Fc1cnccc1Br + ClCl	reverse of the chlorination of the aromatic ring	122
O=[N+]([O-])c1cncc(F)c1Br + O -> Fc1cnccc1Br + O[N+](=O)[O-]	reverse of the nitration of the aromatic ring with nitric acid	87
O=[N+]([O-])c1cc(Br)c(F)cn1 + O -> Fc1cnccc1Br + O[N+](=O)[O-]	reverse of the nitration of the aromatic ring with nitric acid	111
Fc1cnccc1Cl + Br -> Fc1cnccc1Br + Cl	reverse of the exchange of bromine for chlorine	-5
CCCc1ccncc1F -> Fc1cnccc1C1CC1 + [H][H]	reverse of the opening of the three-membered ring with hydrogen	151
Fc1c(C2CC2)ccnc1Cl + Cl -> Fc1cnccc1C1CC1 + ClCl	reverse of the chlorination of the aromatic ring	121
Fc1cnccc1C1CC1Cl + Cl -> Fc1cnccc1C1CC1 + ClCl	reverse of the chlorination of a saturated carbon	110
CC(C)c1ccncc1F -> Fc1cnccc1C1CC1 + [H][H]	reverse of the opening of the three-membered ring with hydrogen	152
Fc1cncc(Cl)c1S + Cl -> Fc1cnccc1S + ClCl	reverse of the chlorination of the aromatic ring	117
O=[N+]([O-])c1cc(S)c(F)cn1 + O -> Fc1cnccc1S + O[N+](=O)[O-]	reverse of the nitration of the aromatic ring with nitric acid	115
Fc1c(S)ccnc1Cl + Cl -> Fc1cnccc1S + ClCl	reverse of the chlorination of the aromatic ring	119
O=[N+]([O-])c1cncc(F)c1S + O -> Fc1cnccc1S + O[N+](=O)[O-]	reverse of the nitration of the aromatic ring with nitric acid	106
N#Cc1ccncc1-c1cccc(Cl)c1 + Cl -> N#Cc1ccncc1-c1ccccc1 + ClCl	reverse of the chlorination of the aromatic ring	121
NC(=O)c1ccncc1-c1ccccc1 -> N#Cc1ccncc1-c1ccccc1 + O	reverse of the addition of water to the C≡N bond	74
N#Cc1cc([N+](=O)[O-])ncc1-c1ccccc1 + O -> N#Cc1ccncc1-c1ccccc1 + O[N+](=O)[O-]	reverse of the nitration of the aromatic ring with nitric acid	111
N#Cc1c(Cl)cncc1-c1ccccc1 + Cl -> N#Cc1ccncc1-c1ccccc1 + ClCl	reverse of the chlorination of the aromatic ring	111
N#Cc1c(Br)cncc1[N+](=O)[O-] + O -> N#Cc1ccncc1Br + O[N+](=O)[O-]	reverse of the nitration of the aromatic ring with nitric acid	85
N#Cc1c(Cl)cncc1Br + Cl -> N#Cc1ccncc1Br + ClCl	reverse of the chlorination of the aromatic ring	109
N#Cc1ccnc([N+](=O)[O-])c1Br + O -> N#Cc1ccncc1Br + O[N+](=O)[O-]	reverse of the nitration of the aromatic ring with nitric acid	90
N#Cc1cc(Cl)ncc1Br + Cl -> N#Cc1ccncc1Br + ClCl	reverse of the chlorination of the aromatic ring	121
C#N + Cc1ccncc1C(=O)O -> N#Cc1ccncc1C(=O)O + C	reverse of the exchange of groups with methane	-11
CNC(=O)c1cnccc1C#N + O -> N#Cc1ccncc1C(=O)O + CN	reverse of the condensation of the acid with methylamine	37
N#Cc1cc(Cl)ncc1C(=O)O + Cl -> N#Cc1ccncc1C(=O)O + ClCl	reverse of the chlorination of the aromatic ring	123
NC(=O)c1ccncc1C(=O)O -> N#Cc1ccncc1C(=O)O + O	reverse of the addition of water to the C≡N bond	81
N#Cc1cc(Cl)ncc1C(N)=O + Cl -> N#Cc1ccncc1C(N)=O + ClCl	reverse of the chlorination of the aromatic ring	123
N + N#Cc1ccncc1C(=O)O -> N#Cc1ccncc1C(N)=O + O	reverse of the hydrolysis of the C(=O)-N bond	-11
NC(=O)c1ccncc1C(N)=O -> N#Cc1ccncc1C(N)=O + O	reverse of the addition of water to the C≡N bond	84
N#Cc1c(C(N)=O)cncc1[N+](=O)[O-] + O -> N#Cc1ccncc1C(N)=O + O[N+](=O)[O-]	reverse of the nitration of the aromatic ring with nitric acid	87
N#Cc1cc(Cl)ncc1C1CC1 + Cl -> N#Cc1ccncc1C1CC1 + ClCl	reverse of the chlorination of the aromatic ring	124
N#Cc1ccncc1C1CC1Cl + Cl -> N#Cc1ccncc1C1CC1 + ClCl	reverse of the chlorination of a saturated carbon	115
C#N + Cc1ccncc1C1CC1 -> N#Cc1ccncc1C1CC1 + C	reverse of the exchange of groups with methane	-29
CCCc1cnccc1C#N -> N#Cc1ccncc1C1CC1 + [H][H]	reverse of the opening of the three-membered ring with hydrogen	155
C#N + Cc1ccncc1CO -> N#Cc1ccncc1CO + C	reverse of the exchange of groups with methane	-24
N#Cc1c(CO)cncc1[N+](=O)[O-] + O -> N#Cc1ccncc1CO + O[N+](=O)[O-]	reverse of the nitration of the aromatic ring with nitric acid	94
N#Cc1ccncc1C=O + [H][H] -> N#Cc1ccncc1CO	reverse of the loss of hydrogen from the alcohol	-73
N#Cc1cc(Cl)ncc1CO + Cl -> N#Cc1ccncc1CO + ClCl	reverse of the chlorination of the aromatic ring	124